## Electron affinities of radicals, computed (isolated molecules, 298.15 K, from a machine-learned potential, ±0.02 eV)

radical         anion            electron affinity (eV)
FC1CCN([S])CC1  FC1CCN([S-])CC1  1.514